**Reaction enthalpies from bond strengths (computed, gas phase, 298.15 K, bond dissociation enthalpies in kJ/mol, from a machine-learned potential, ±2 kJ/mol)**

Oc1cnc(Br)cc1Cl + ClCl (chlorine) → Cl (hydrogen chloride) + Oc1cnc(Br)c(Cl)c1Cl; broken H-C in Oc1cnc(Br)cc1Cl 482.5, Cl-Cl in ClCl (chlorine) 242.0; formed H-Cl in Cl (hydrogen chloride) 431.1, C-Cl in Oc1cnc(Br)c(Cl)c1Cl 397.7; ΔH 724.5 - 828.8 = -104.3 kJ/mol